## Electron affinities of radicals (calculated, isolated molecules, 298.15 K, from a machine-learned potential, ±2 kJ/mol)

radical	anion	electron affinity (kJ/mol)
C=Cc1cc(C[NH])[nH]n1	C=Cc1cc(C[NH-])[nH]n1	148.3
C=CC1=CC(N(C)C)=N[N]1	C=Cc1cc(N(C)C)n[n-]1	215.4
[CH2]S(=O)(=O)c1cc(C=C)[nH]n1	C=Cc1cc(S([CH2-])(=O)=O)n[nH]1	219.7
C=CC1=N[N]C(CN)=C1	C=Cc1cc(CN)[n-]n1	277.7
C=CC1=CC(F)=N[N]1	C=Cc1cc(F)n[n-]1	292.8
C=CC1=N[N]C(C(F)(F)F)=C1	C=Cc1cc(C(F)(F)F)[n-]n1	337.6
C=CC1=CC(S(C)(=O)=O)=N[N]1	C=Cc1cc(S(C)(=O)=O)n[n-]1	352.3